A distorted molecule, calculated forces (hartree/bohr, ±0.00018) and positions (bohr). Atoms in the order of the SMILES, hydrogens last

## CC[C@H](N=O)c1ccc(C)cc1

Energy above the relaxed shape: 0.2290 hartree

atom Fx Fy Fz x y z
C1 -0.0050 0.0725 0.0490 -3.333 -4.346 -1.750
C2 -0.0113 -0.2395 0.0451 -1.047 -3.509 -3.383
C3 0.0245 0.1765 -0.0970 -0.461 -1.064 -3.384
N4 0.0296 0.0224 -0.1071 1.918 -0.830 -4.943
O5 -0.0150 -0.0346 0.1108 1.826 0.007 -7.314
C6 -0.0171 -0.0351 0.0765 0.366 0.564 -1.283
C7 -0.0882 0.0816 -0.0125 2.476 -0.559 0.302
C8 0.0494 0.0194 0.0610 2.686 0.666 2.535
C9 -0.0753 -0.0929 -0.0740 1.520 3.109 3.501
C10 0.0209 0.0962 0.0159 1.972 4.101 5.973
C11 -0.0071 0.0355 -0.0493 -0.839 3.518 2.245
C12 0.1863 -0.0473 0.1151 -1.491 2.306 -0.258
H13 -0.0048 -0.0609 -0.0170 -3.691 -6.227 -1.646
H14 -0.0079 0.0119 -0.0401 -2.937 -4.075 0.423
H15 0.0254 -0.0066 0.0061 -5.194 -3.393 -2.247
H16 0.0098 0.0426 0.0191 -1.311 -4.737 -5.198
H17 -0.0417 0.0444 -0.0301 0.715 -4.902 -2.340
H18 0.0029 -0.0174 0.0132 -1.829 0.133 -4.544
H19 0.0167 -0.0249 -0.0134 3.235 -2.347 0.053
H20 -0.0186 0.0234 -0.0079 4.104 -0.349 3.811
H21 -0.0221 -0.0513 0.0328 3.339 5.975 5.353
H22 0.0395 -0.0413 -0.0191 0.234 5.289 6.873
H23 -0.0039 0.0205 0.0019 2.902 2.648 7.153
H24 0.0225 -0.0378 0.0015 -2.081 5.284 2.696
H25 -0.1097 0.0427 -0.0805 -2.693 2.721 -1.509